Computed geometry (isolated molecules, Å, at the energy minimum):

**C[C@@H]1CCN(Cl)C1, C5H10ClN**

Rotational constants (GHz): 4.615, 1.384, 1.186

17
C[C@@H]1CCN(Cl)C1
H -1.733 0.791 0.187
H 1.098 1.428 0.541
C 0.409 0.585 0.528
C -0.751 -0.160 -1.490
N -0.070 -1.261 -0.801
H -0.779 1.898 -0.794
H -1.722 -0.488 -1.852
C -0.811 0.891 -0.384
C -0.015 0.258 1.952
H -0.153 0.192 -2.340
H 1.562 -1.300 0.527
Cl 0.464 -2.461 -1.937
H 0.849 0.048 2.583
H -0.664 -0.619 1.957
C 1.076 -0.610 -0.161
H 1.803 -0.281 -0.913
H -0.563 1.089 2.395

**C[S@@](=O)CSCc1ccc(F)cc1, C9H11FOS2**

Rotational constants (GHz): 1.278, 0.331, 0.292

24
C[S@@](=O)CSCc1ccc(F)cc1
C 1.842 1.649 -1.480
C -0.423 -1.780 0.252
S -1.556 -1.975 -1.160
C 2.765 1.735 0.760
C 0.420 1.224 0.435
C 2.901 1.843 -0.615
O -2.038 -0.620 -1.532
H -0.249 1.162 -1.598
H -0.178 -2.781 0.607
H 0.476 -1.323 -0.163
C -0.926 0.874 0.993
H -1.702 0.997 0.245
H -3.204 -2.127 0.542
H 3.621 1.897 1.397
C -2.898 -2.769 -0.282
H -3.704 -2.885 -1.002
C 0.595 1.336 -0.943
H 1.391 1.322 2.347
C 1.516 1.421 1.277
H -1.163 1.486 1.863
F 4.108 2.146 -1.121
S -1.018 -0.829 1.648
H -2.569 -3.744 0.074
H 1.994 1.741 -2.545

**CC(=O)CC(=O)CCF, C6H9FO2**

Rotational constants (GHz): 2.966, 0.804, 0.713

18
CC(=O)CC(=O)CCF
F 0.246 -1.948 3.300
H -1.407 1.500 0.186
C -0.521 1.224 -0.382
H -0.194 1.264 -3.246
H -0.369 -0.501 -3.408
H 0.964 0.215 -2.449
H 1.294 -1.978 1.584
H -0.970 -0.961 1.182
C 0.871 -1.252 2.275
H 1.678 -0.666 2.708
C -0.947 0.292 -1.512
C 0.455 0.447 0.486
C -0.149 -0.371 1.596
O -1.903 -0.437 -1.378
H -0.009 2.101 -0.772
C -0.083 0.304 -2.739
O 1.644 0.453 0.252
H -0.600 0.313 2.319

**C#C[C@@H]1C[C@@H]([C@H](O)P(C)C)C[C@H]1Cc1cccc2cncc(C)c12, C21H26NOP**

Rotational constants (GHz): 0.305, 0.138, 0.109

50
C#C[C@@H]1C[C@@H]([C@H](O)P(C)C)C[C@H]1Cc1cccc2cncc(C)c12
C 0.567 2.236 1.048
H 2.977 -2.915 4.392
C 1.840 1.537 1.569
H 2.220 -0.449 0.800
C -3.085 -1.921 -2.359
C -2.001 -1.249 -4.438
H 3.369 -2.772 1.812
H -1.574 2.485 -0.704
C -2.913 -0.516 -0.432
C -1.856 0.225 -2.482
H 1.444 -2.517 5.214
H -4.003 -2.379 -0.488
P 1.144 -2.448 2.796
H -0.618 -0.082 1.793
N -1.317 -0.444 -5.208
H -1.574 3.141 -2.697
O 3.104 -0.506 3.181
C -0.725 2.526 -2.995
H -0.404 1.400 -5.317
C 0.100 -0.087 0.965
H -0.118 2.405 1.886
C -3.404 -1.680 -1.053
C -0.084 1.182 0.139
H 2.685 1.788 0.931
H 2.081 -2.889 0.592
C -0.931 0.730 -4.650
C 1.892 -3.039 4.368
H 3.242 -0.831 4.073
H 1.673 -4.099 4.483
H -3.417 -2.819 -2.863
H 0.007 2.566 -2.192
C 2.364 -3.142 1.613
H -3.127 -0.359 0.618
H -2.344 -2.182 -4.874
H -0.077 -0.999 0.397
H 1.099 -0.170 3.592
H -2.107 1.575 0.689
C 1.729 -0.674 2.845
H 2.094 1.859 2.578
H -0.277 2.991 -3.871
H 1.216 5.484 -0.658
C 1.027 4.561 -0.169
C 0.817 3.516 0.396
C -2.139 0.419 -1.087
C -1.529 1.506 -0.236
H 0.520 1.094 -0.770
C -1.161 1.130 -3.352
C -2.316 -0.981 -3.082
H 2.355 -4.228 1.700
C 1.533 0.019 1.508

**C=C[C@@H]1O[C@@H]1c1ccccc1, C10H10O**

Rotational constants (GHz): 2.171, 0.692, 0.665

21
C=C[C@@H]1O[C@@H]1c1ccccc1
C -0.275 -1.166 2.827
C 0.361 -0.764 -1.383
H 0.800 0.669 -2.988
C 1.203 -1.129 0.926
H -2.360 -0.909 2.387
H -2.001 -0.686 -0.059
H 0.685 3.085 -2.766
C 0.203 0.521 -2.094
H -0.212 3.858 -1.347
C -1.165 -0.837 0.609
C 1.008 -1.250 2.296
C -1.360 -0.964 1.980
H 1.855 -1.412 2.948
H 2.202 -1.199 0.513
H 1.086 -1.457 -1.800
C 0.097 2.963 -1.866
H -0.429 -1.264 3.892
C 0.119 -0.912 0.076
C -0.230 1.751 -1.414
H -0.822 1.635 -0.517
O -0.767 -0.534 -2.218

**C=C[C@@H]1O[C@H]1c1ccccc1, C10H10O**

Rotational constants (GHz): 3.021, 0.560, 0.532

21
C=C[C@@H]1O[C@H]1c1ccccc1
H -1.932 0.898 0.438
H 0.904 0.099 -1.825
C -0.856 1.994 1.947
H -1.114 -1.564 -0.169
H -0.827 -3.966 -0.729
O -1.197 -0.127 -1.730
C -0.630 -1.287 -1.100
C 0.179 0.855 0.091
C 0.085 0.002 -1.119
C 1.535 2.065 1.681
H 2.507 2.398 2.016
C -0.964 1.216 0.802
H 0.177 -2.096 -2.951
H -1.746 2.277 2.491
C -0.395 -3.673 -1.676
H 2.315 1.022 -0.026
C -0.246 -2.388 -1.997
C 0.393 2.418 2.392
C 1.427 1.290 0.532
H -0.087 -4.458 -2.350
H 0.475 3.026 3.281